## Reaction enthalpies from bond strengths (calculated, gas phase, 298.15 K, bond dissociation enthalpies in kcal/mol, machine-learned potential, ±0.5 kcal/mol)

Nc1cccc(N)c1CO + [H][H] -> Nc1ccccc1CO + N: ΔH -14.3 kcal/mol
  broken: C-N in Nc1cccc(N)c1CO 101.2, H-H in [H][H] 104.1
  formed: C-H in Nc1ccccc1CO 112.4, N-H in N 107.2